**Electron affinities of radicals (computed, gas phase, 298.15 K, machine-learned potential, ±0.03 eV)**

radical,anion,electron affinity (eV)
[CH2]C(=O)c1ccc(N)c(NO)c1COCC,[CH2-]C(=O)c1ccc(N)c(NO)c1COCC,2.376
CCOCc1c(C(C)=O)ccc([NH])c1NO,CCOCc1c(C(C)=O)ccc([NH-])c1NO,2.248
CCOCc1c(C(C)=O)ccc(N)c1[N]O,CCOCc1c(C(C)=O)ccc(N)c1[N-]O,1.600
CCOCc1c(C(C)=O)ccc(N)c1N[O],CCOCc1c(C(C)=O)ccc(N)c1N[O-],1.362
CCOCc1coc(C(C)OC2(C[N]c3cn[nH]n3)CCOC2)n1,CCOCc1coc(C(C)OC2(C[N-]c3cn[nH]n3)CCOC2)n1,1.944
CCOCc1coc(C(C)OC2(CNC3=N[N]N=C3)CCOC2)n1,CCOCc1coc(C(C)OC2(CNc3cn[n-]n3)CCOC2)n1,2.879